**Enthalpies of homolysis (calculated, isolated molecules, 298.15 K, from a machine-learned potential, ±0.6 kcal/mol)**

C=CC(CC(C=C)S(C)=O)c1ccc(Cl)cc1:

| bond | radicals formed | enthalpy of homolysis (kcal/mol) |
| --- | --- | --- |
| C-S | C=C[CH]CC(C=C)c1ccc(Cl)cc1 + C[S]=O | 41.2 |
| C-S | C=CC(CC(C=C)c1ccc(Cl)cc1)[S]=O + methyl radical, [CH3] | 54.9 |
| C-C | C=C[CH]c1ccc(Cl)cc1 + [CH2]C(C=C)S(C)=O | 67.4 |
| C-C | [CH2]C(C=C)c1ccc(Cl)cc1 + C=C[CH]S(C)=O | 77.6 |
| C-H | C=C[C](CC(C=C)S(C)=O)c1ccc(Cl)cc1 + hydrogen atom, [H] | 78.6 |
| C-H | C=C[C](CC(C=C)c1ccc(Cl)cc1)S(C)=O + hydrogen atom, [H] | 85.4 |
| C-C | vinyl radical, [CH]=C + C=CC(C[CH]c1ccc(Cl)cc1)S(C)=O | 88.6 |
| C-C | C=C[CH]CC(C=C)S(C)=O + Clc1cc[c]cc1 | 89.0 |
| C-H | C=CC([CH]C(C=C)S(C)=O)c1ccc(Cl)cc1 + hydrogen atom, [H] | 97.3 |
| C-Cl | C=CC(CC(C=C)S(C)=O)c1cc[c]cc1 + chlorine atom, [Cl] | 97.7 |
| C-C | C=CC(C[CH]S(C)=O)c1ccc(Cl)cc1 + vinyl radical, [CH]=C | 99.4 |
| C-H | [CH2]S(=O)C(C=C)CC(C=C)c1ccc(Cl)cc1 + hydrogen atom, [H] | 101.6 |
| C-H | C=[C]C(CC(C=C)S(C)=O)c1ccc(Cl)cc1 + hydrogen atom, [H] | 108.5 |
| C-H | C=[C]C(CC(C=C)c1ccc(Cl)cc1)S(C)=O + hydrogen atom, [H] | 108.7 |
| C-H | [CH]=CC(CC(C=C)S(C)=O)c1ccc(Cl)cc1 + hydrogen atom, [H] | 110.8 |
| C-H | [CH]=CC(CC(C=C)c1ccc(Cl)cc1)S(C)=O + hydrogen atom, [H] | 111.3 |
| C-H | C=CC(CC(C=C)S(C)=O)c1[c]cc(Cl)cc1 + hydrogen atom, [H] | 113.1 |
| C-H | C=CC(CC(C=C)S(C)=O)c1c[c]c(Cl)cc1 + hydrogen atom, [H] | 114.6 |

NC(COC(F)(F)F)C1CC1:

| bond | radicals formed | enthalpy of homolysis (kcal/mol) |
| --- | --- | --- |
| C-C | N[CH]C1CC1 + [CH2]OC(F)(F)F | 84.5 |
| C-N | amino radical, [NH2] + FC(F)(F)OC[CH]C1CC1 | 85.5 |
| C-H | N[C](COC(F)(F)F)C1CC1 + hydrogen atom, [H] | 90.5 |
| C-C | N[CH]COC(F)(F)F + [CH]1CC1 | 91.7 |
| C-O | [CH2]C(N)C1CC1 + [O]C(F)(F)F | 100.3 |
| C-H | NC([CH]OC(F)(F)F)C1CC1 + hydrogen atom, [H] | 100.5 |
| N-H | [NH]C(COC(F)(F)F)C1CC1 + hydrogen atom, [H] | 101.3 |
| C-O | NC(C[O])C1CC1 + F[C](F)F | 104.6 |
| C-H | NC(COC(F)(F)F)[C]1CC1 + hydrogen atom, [H] | 107.6 |
| C-H | NC(COC(F)(F)F)C1[CH]C1 + hydrogen atom, [H] | 109.1 |
| C-F | NC(CO[C](F)F)C1CC1 + fluorine atom, [F] | 127.9 |

CC(=O)Oc1cnc(C(C)(C)C)cn1:

| bond | radicals formed | enthalpy of homolysis (kcal/mol) |
| --- | --- | --- |
| C-C | C[C](C)c1cnc(OC(C)=O)cn1 + methyl radical, [CH3] | 75.9 |
| C-O | acetyl radical, C[C]=O + CC(C)(C)c1cnc([O])cn1 | 78.5 |
| C-C | methyl radical, [CH3] + CC(C)(C)c1cnc(O[C]=O)cn1 | 93.0 |
| C-O | CC([O])=O + CC(C)(C)c1cn[c]cn1 | 97.8 |
| C-C | CC(=O)Oc1cn[c]cn1 + tert-butyl radical, C[C](C)C | 98.0 |
| C-H | [CH2]C(=O)Oc1cnc(C(C)(C)C)cn1 + hydrogen atom, [H] | 98.6 |
| C-H | [CH2]C(C)(C)c1cnc(OC(C)=O)cn1 + hydrogen atom, [H] | 102.4 |
| C-H | CC(=O)Oc1cnc(C(C)(C)C)[c]n1 + hydrogen atom, [H] | 107.1 |
| C-H | CC(=O)Oc1[c]nc(C(C)(C)C)cn1 + hydrogen atom, [H] | 107.2 |